## Vibrations, computed (isolated molecules, harmonic)

### CC(C)(C)c1cccc(NC(=O)CS(C)(=O)=O)c1, C13H19NO3S

Harmonic vibrations (cm^-1): 19, 30, 45, 60, 68, 100, 119, 137, 194, 233, 234, 238, 255, 277, 284, 317, 324, 330, 338, 344, 367, 387, 393, 448, 471, 474, 507, 533, 540, 603, 635, 689, 696, 717, 734, 742, 800, 813, 847, 907, 917, 929, 947, 954, 960, 964, 970, 981, 988, 992, 1015, 1049, 1055, 1117, 1127, 1146, 1184, 1194, 1243, 1246, 1250, 1258, 1290, 1308, 1334, 1357, 1359, 1377, 1401, 1402, 1430, 1436, 1460, 1462, 1470, 1487, 1492, 1497, 1510, 1513, 1519, 1528, 1604, 1644, 1663, 1750, 3028, 3029, 3033, 3061, 3074, 3103, 3104, 3110, 3110, 3116, 3119, 3159, 3168, 3174, 3175, 3195, 3219, 3248, 3535
Zero-point energy: 806.2 kJ/mol
Entropy at 298.15 K (vibrations below 60 cm^-1 counted as 60): 581.5 J/(mol K)
Rotational constants (GHz): 0.907, 0.170, 0.155

### CC(C)CC(=O)Nc1cccc(Br)c1, C11H14BrNO

Harmonic vibrations (cm^-1): 11, 29, 58, 65, 120, 156, 169, 217, 232, 259, 261, 272, 314, 374, 383, 394, 424, 442, 529, 565, 574, 645, 680, 694, 780, 797, 844, 866, 868, 911, 922, 936, 963, 984, 1002, 1004, 1011, 1094, 1116, 1124, 1153, 1186, 1202, 1216, 1250, 1270, 1316, 1335, 1340, 1377, 1394, 1409, 1424, 1433, 1475, 1494, 1502, 1512, 1517, 1517, 1562, 1632, 1643, 1757, 3023, 3026, 3028, 3059, 3082, 3096, 3104, 3113, 3116, 3184, 3195, 3220, 3260, 3638
Zero-point energy: 605.0 kJ/mol
Entropy at 298.15 K (vibrations below 60 cm^-1 counted as 60): 509.6 J/(mol K)
Rotational constants (GHz): 1.280, 0.171, 0.157

### CC(C)CC(=O)Nc1cccc(C#N)c1, C12H14N2O

Harmonic vibrations (cm^-1): 14, 31, 58, 66, 114, 139, 153, 209, 232, 258, 262, 264, 331, 376, 383, 386, 422, 464, 480, 530, 560, 570, 619, 657, 697, 724, 799, 813, 848, 885, 888, 924, 936, 938, 968, 984, 1007, 1010, 1022, 1110, 1115, 1154, 1183, 1191, 1200, 1219, 1271, 1282, 1318, 1340, 1349, 1377, 1389, 1410, 1425, 1437, 1479, 1494, 1502, 1512, 1516, 1525, 1570, 1633, 1656, 1758, 2282, 3024, 3028, 3030, 3059, 3089, 3097, 3105, 3114, 3116, 3183, 3199, 3218, 3257, 3640
Zero-point energy: 627.3 kJ/mol
Entropy at 298.15 K (vibrations below 60 cm^-1 counted as 60): 509.2 J/(mol K)
Rotational constants (GHz): 1.451, 0.246, 0.223

### CC(C)CC(=O)Nc1cccc(C(N)=O)c1, C12H16N2O2

Harmonic vibrations (cm^-1): 18, 27, 49, 61, 64, 108, 145, 173, 231, 236, 259, 263, 273, 303, 349, 364, 384, 390, 417, 422, 487, 530, 532, 561, 585, 624, 656, 698, 737, 764, 775, 819, 848, 892, 917, 927, 936, 952, 960, 983, 998, 999, 1016, 1089, 1110, 1118, 1146, 1154, 1184, 1201, 1220, 1262, 1278, 1307, 1331, 1352, 1377, 1388, 1392, 1410, 1425, 1464, 1481, 1494, 1502, 1512, 1513, 1517, 1570, 1628, 1645, 1658, 1748, 1755, 3023, 3027, 3030, 3058, 3088, 3096, 3104, 3113, 3116, 3169, 3200, 3220, 3252, 3608, 3644, 3743
Zero-point energy: 702.5 kJ/mol
Entropy at 298.15 K (vibrations below 60 cm^-1 counted as 60): 538.5 J/(mol K)
Rotational constants (GHz): 1.144, 0.231, 0.204